Computed deprotonation enthalpies (isolated molecules, 298.15 K, machine-learned potential, ±0.02 eV)

CC(=O)NC(O)C(=O)OCO:

{"ion_formed": "CC(=O)[N-]C(O)C(=O)OCO", "atom": "N", "deprotonation_enthalpy_ev": 14.837}
{"ion_formed": "CC(=O)NC([O-])C(=O)OCO", "atom": "O", "deprotonation_enthalpy_ev": 15.204}
{"ion_formed": "CC(=O)N[C-](O)C(=O)OCO", "atom": "C", "deprotonation_enthalpy_ev": 15.252}
{"ion_formed": "[CH2-]C(=O)NC(O)C(=O)OCO", "atom": "C", "deprotonation_enthalpy_ev": 15.957}

CC(=O)NC(O)C(=O)OCS:

{"ion_formed": "CC(=O)NC(O)C(=O)OC[S-]", "atom": "S", "deprotonation_enthalpy_ev": 14.545}
{"ion_formed": "CC(=O)[N-]C(O)C(=O)OCS", "atom": "N", "deprotonation_enthalpy_ev": 14.910}
{"ion_formed": "CC(=O)NC([O-])C(=O)OCS", "atom": "O", "deprotonation_enthalpy_ev": 15.166}
{"ion_formed": "CC(=O)N[C-](O)C(=O)OCS", "atom": "C", "deprotonation_enthalpy_ev": 15.390}
{"ion_formed": "[CH2-]C(=O)NC(O)C(=O)OCS", "atom": "C", "deprotonation_enthalpy_ev": 15.614}

CC(=O)NC(O)C(=O)OC[N+](=O)[O-]:

{"ion_formed": "CC(=O)NC(O)C(=O)O[CH-][N+](=O)[O-]", "atom": "C", "deprotonation_enthalpy_ev": 14.757}
{"ion_formed": "CC(=O)[N-]C(O)C(=O)OC[N+](=O)[O-]", "atom": "N", "deprotonation_enthalpy_ev": 14.773}
{"ion_formed": "CC(=O)N[C-](O)C(=O)OC[N+](=O)[O-]", "atom": "C", "deprotonation_enthalpy_ev": 15.050}
{"ion_formed": "CC(=O)NC([O-])C(=O)OC[N+](=O)[O-]", "atom": "O", "deprotonation_enthalpy_ev": 15.073}
{"ion_formed": "[CH2-]C(=O)NC(O)C(=O)OC[N+](=O)[O-]", "atom": "C", "deprotonation_enthalpy_ev": 15.427}

CC(=O)NCOC(=O)C(O)Br:

{"ion_formed": "CC(=O)[N-]COC(=O)C(O)Br", "atom": "N", "deprotonation_enthalpy_ev": 14.972}
{"ion_formed": "CC(=O)NCOC(=O)[C-](O)Br", "atom": "C", "deprotonation_enthalpy_ev": 15.477}
{"ion_formed": "[CH2-]C(=O)NCOC(=O)C(O)Br", "atom": "C", "deprotonation_enthalpy_ev": 15.683}

CC(=O)NCOC(=O)C(O)C(C)(C)C:

{"ion_formed": "CC(=O)[N-]COC(=O)C(O)C(C)(C)C", "atom": "N", "deprotonation_enthalpy_ev": 14.964}
{"ion_formed": "CC(=O)NCOC(=O)[C-](O)C(C)(C)C", "atom": "C", "deprotonation_enthalpy_ev": 15.597}
{"ion_formed": "CC(=O)NCOC(=O)C([O-])C(C)(C)C", "atom": "O", "deprotonation_enthalpy_ev": 15.680}
{"ion_formed": "[CH2-]C(=O)NCOC(=O)C(O)C(C)(C)C", "atom": "C", "deprotonation_enthalpy_ev": 15.686}

CC(=O)NCOC(=O)C(O)C(F)(F)F:

{"ion_formed": "CC(=O)[N-]COC(=O)C(O)C(F)(F)F", "atom": "N", "deprotonation_enthalpy_ev": 14.709}
{"ion_formed": "CC(=O)NCOC(=O)[C-](O)C(F)(F)F", "atom": "C", "deprotonation_enthalpy_ev": 14.991}
{"ion_formed": "CC(=O)NCOC(=O)C([O-])C(F)(F)F", "atom": "O", "deprotonation_enthalpy_ev": 15.289}
{"ion_formed": "[CH2-]C(=O)NCOC(=O)C(O)C(F)(F)F", "atom": "C", "deprotonation_enthalpy_ev": 15.732}